**Conformers of CCN1C[C@H]2C[C@H](O)[C@@H](F)[C@H]2[C@H]1C(=O)O (computed, gas phase, atoms numbered as in the SMILES, hydrogens last, machine-learned potential, ±0.1 kcal/mol)**

conformer: shape | relative energy (kcal/mol)
- 1: C1-C2-N3-C4 -67°; C6-C7-O8-H27 174°; C11-C12-C13-O14 100°; C12-C13-O15-H31 176° | 0.00
- 2: C1-C2-N3-C4 -68°; C6-C7-O8-H27 66°; C11-C12-C13-O14 -71°; C12-C13-O15-H31 -10°; hydrogen bond O15-H···N3 2.04 Å | 0.26
- 3: C1-C2-N3-C4 -168°; C6-C7-O8-H27 67°; C11-C12-C13-O14 -56°; C12-C13-O15-H31 -3°; hydrogen bond O15-H···N3 1.90 Å | 0.80
- 4: C1-C2-N3-C4 -68°; C6-C7-O8-H27 177°; C11-C12-C13-O14 -86°; C12-C13-O15-H31 -177° | 1.10